**Computed proton affinities (isolated molecules, 298.15 K, ±2 kJ/mol)**

CC(=O)CC=NCS(C)(=O)=O:

| ion formed | atom | proton affinity (kJ/mol) |
| --- | --- | --- |
| CC(=O)CC=[NH+]CS(C)(=O)=O | N | 926 |
| CC(=O)CC=NCS(C)(=O)=[OH+] | O | 876 |

C=CCC(C)=C=O:

| ion formed | atom | proton affinity (kJ/mol) |
| --- | --- | --- |
| C=CCC(C)=C=[OH+] | O | 719 |